**Geometry and vibrations, computed (isolated molecules, Å, at the energy minimum)**

CC(C)/C=C/C=N/Br, C6H10BrN:

18
C6H10BrN
C 2.2232 -0.0651 0.1661
C 0.8728 0.5649 0.5048
C 0.8799 2.0553 0.1690
C -0.2202 -0.1303 -0.2421
C -1.2387 -0.7918 0.3221
C -2.2552 -1.4475 -0.4830
N -3.2070 -2.0674 0.1098
Br -4.4290 -2.8588 -1.0924
H 2.2393 -1.1247 0.4161
H 2.4324 0.0354 -0.9002
H 3.0243 0.4312 0.7129
H 0.6851 0.4437 1.5741
H 1.6795 2.5636 0.7073
H 1.0486 2.2028 -0.8989
H -0.0663 2.5261 0.4309
H -0.1621 -0.0864 -1.3277
H -1.3399 -0.8639 1.3977
H -2.1669 -1.3871 -1.5667

Vibrational wavenumbers, cm⁻¹: 52, 80, 87, 182, 210, 228, 247, 276, 300, 366, 458, 479, 507, 691, 857, 866, 934, 969, 970, 977, 1011, 1132, 1136, 1198, 1208, 1264, 1320, 1337, 1346, 1387, 1402, 1421, 1494, 1497, 1509, 1517, 1614, 1695, 3032, 3033, 3044, 3099, 3105, 3110, 3120, 3121, 3123, 3181
Zero-point energy: 4.042 eV
Entropy at 298.15 K (vibrations below 60 cm^-1 counted as 60): 417.6 J/(mol K)
Rotational constants (GHz): 6.252, 0.331, 0.325

CC(=O)N[C@@H]1CCC[C@@H](S(=O)(=O)Nc2cccnc2F)N1, C12H17FN4O3S:

38
C12H17FN4O3S
C -2.5262 1.9847 -3.0244
C -1.7970 1.3845 -1.8504
O -1.9152 1.8248 -0.7185
N -0.9771 0.3335 -2.1311
C -0.3084 -0.3821 -1.0719
C 0.8155 -1.2276 -1.6346
C 1.4700 -2.0316 -0.5206
C 0.4360 -2.9133 0.1708
C -0.8045 -2.1443 0.6085
S -0.6494 -1.4470 2.2940
O -0.4642 -2.5657 3.1625
O -1.7466 -0.5450 2.4450
N 0.7336 -0.5788 2.4638
C 1.0182 0.7098 1.9874
C 0.0880 1.7097 1.7416
C 0.5444 2.9355 1.2623
C 1.8987 3.1316 1.0674
N 2.8096 2.1754 1.3166
C 2.3568 1.0384 1.7475
F 3.2664 0.0777 1.9960
N -1.2834 -1.2359 -0.3934
H -3.5932 1.9622 -2.8171
H -2.2271 3.0262 -3.1176
H -2.3258 1.4700 -3.9612
H -1.0741 -0.1259 -3.0200
H 0.1046 0.3812 -0.4073
H 1.5377 -0.5749 -2.1244
H 0.4019 -1.9072 -2.3862
H 1.9366 -1.3488 0.1914
H 2.2675 -2.6559 -0.9219
H 0.8577 -3.4352 1.0292
H 0.0982 -3.6759 -0.5335
H -1.6046 -2.8552 0.8327
H 1.5290 -1.1471 2.7110
H -0.9635 1.5273 1.8915
H -0.1624 3.7189 1.0365
H 2.2867 4.0706 0.7002
H -2.0346 -0.6648 -0.0218

Vibrational wavenumbers, cm⁻¹: 22, 32, 36, 48, 57, 63, 84, 116, 142, 150, 178, 212, 231, 237, 265, 288, 305, 317, 326, 354, 414, 447, 464, 471, 476, 481, 503, 527, 529, 546, 565, 579, 618, 625, 644, 683, 736, 759, 795, 807, 818, 842, 857, 880, 911, 940, 949, 956, 966, 998, 1006, 1021, 1061, 1080, 1090, 1104, 1120, 1124, 1168, 1172, 1180, 1191, 1225, 1243, 1270, 1274, 1306, 1316, 1321, 1331, 1345, 1365, 1375, 1382, 1395, 1403, 1405, 1419, 1437, 1481, 1484, 1492, 1494, 1496, 1504, 1508, 1514, 1548, 1628, 1656, 1741, 3023, 3040, 3052, 3053, 3058, 3060, 3097, 3102, 3109, 3146, 3149, 3198, 3223, 3248, 3514, 3605, 3632
Zero-point energy: 8.259 eV
Entropy at 298.15 K (vibrations below 60 cm^-1 counted as 60): 609.4 J/(mol K)
Rotational constants (GHz): 0.335, 0.287, 0.218

CS[C@@H]1[C@H](/N=N/c2ccnc(C)c2)[C@@H](Oc2nnsn2)C[C@H]1C, C14H18N6OS2:

41
C14H18N6OS2
C 3.1333 0.1039 -1.5984
S 2.6445 -0.4794 0.0344
C 1.1754 -1.4212 -0.4142
C 0.0215 -0.6114 -1.0279
N -0.2044 0.5839 -0.2243
N 0.0037 1.6282 -0.8682
C -0.1374 2.8173 -0.0867
C -0.3969 3.9934 -0.7720
C -0.5163 5.1603 -0.0270
N -0.3709 5.2131 1.2965
C -0.0990 4.0712 1.9477
C 0.0776 4.1822 3.4319
C 0.0234 2.8494 1.2934
C -1.1675 -1.5438 -0.8140
O -1.0133 -2.5483 -1.8437
C -2.0235 -3.3873 -2.0133
N -3.1895 -3.2739 -1.3013
N -4.0303 -4.1991 -1.6494
S -3.3434 -5.1389 -2.8158
N -1.9302 -4.3639 -2.8936
C -0.9510 -2.1362 0.5738
C 0.5757 -2.1172 0.8243
C 1.1739 -3.4974 1.0465
H 2.3907 0.7890 -2.0030
H 4.0761 0.6316 -1.4779
H 3.2804 -0.7350 -2.2763
H 1.4612 -2.1761 -1.1505
H 0.1736 -0.3527 -2.0755
H -0.5055 3.9902 -1.8465
H -0.7317 6.1003 -0.5183
H 0.9604 4.7790 3.6578
H 0.1889 3.2037 3.8930
H -0.7796 4.6896 3.8698
H 0.2529 1.9426 1.8326
H -2.1292 -1.0516 -0.9391
H -1.3717 -3.1387 0.6380
H -1.4738 -1.5162 1.2997
H 0.7794 -1.4951 1.6978
H 0.9547 -4.1460 0.1967
H 0.7620 -3.9618 1.9421
H 2.2560 -3.4376 1.1609

Vibrational wavenumbers, cm⁻¹: 13, 17, 24, 34, 50, 58, 67, 68, 81, 99, 127, 143, 175, 192, 200, 208, 242, 245, 262, 278, 289, 326, 352, 367, 399, 422, 449, 461, 493, 545, 552, 554, 604, 632, 656, 690, 731, 739, 743, 756, 770, 779, 815, 847, 857, 864, 881, 898, 901, 931, 949, 977, 982, 987, 988, 997, 1006, 1020, 1026, 1057, 1066, 1085, 1086, 1112, 1119, 1132, 1164, 1176, 1204, 1218, 1238, 1263, 1279, 1282, 1302, 1311, 1316, 1327, 1343, 1360, 1363, 1374, 1381, 1390, 1413, 1415, 1435, 1476, 1480, 1486, 1494, 1495, 1505, 1508, 1512, 1544, 1576, 1626, 1640, 3029, 3038, 3043, 3050, 3053, 3073, 3086, 3106, 3112, 3116, 3123, 3124, 3127, 3141, 3145, 3176, 3213, 3214
Zero-point energy: 8.700 eV
Entropy at 298.15 K (vibrations below 60 cm^-1 counted as 60): 669.7 J/(mol K)
Rotational constants (GHz): 0.375, 0.104, 0.093

C=CCCC(=O)Cc1ccc(Cl)cc1, C12H13ClO:

27
C12H13ClO
C -1.8423 -0.0002 -2.9158
C -0.8575 -0.6992 -2.3536
C 0.5892 -0.5540 -2.7120
C 1.4202 -0.0778 -1.5248
C 1.5189 -1.1012 -0.4153
O 1.2973 -2.2782 -0.5963
C 1.8763 -0.5725 0.9622
C 0.6413 0.0343 1.5839
C -0.4637 -0.7720 1.8624
C -1.6248 -0.2304 2.3970
C -1.6807 1.1342 2.6523
Cl -3.1272 1.8193 3.3120
C -0.5973 1.9571 2.3835
C 0.5585 1.3989 1.8473
H -1.6436 0.7215 -3.6980
H -2.8707 -0.1342 -2.6134
H -1.0900 -1.4177 -1.5755
H 0.9834 -1.5156 -3.0439
H 0.6932 0.1541 -3.5345
H 1.0198 0.8512 -1.1123
H 2.4484 0.1374 -1.8339
H 2.6573 0.1845 0.8823
H 2.2428 -1.4069 1.5575
H -0.4152 -1.8325 1.6519
H -2.4797 -0.8535 2.6132
H -0.6597 3.0154 2.5885
H 1.4058 2.0378 1.6353

Vibrational wavenumbers, cm⁻¹: 14, 25, 45, 64, 81, 111, 146, 216, 243, 294, 322, 348, 375, 392, 416, 455, 495, 542, 596, 642, 669, 685, 730, 768, 813, 834, 845, 868, 917, 936, 956, 964, 986, 1009, 1027, 1036, 1048, 1085, 1120, 1126, 1159, 1198, 1199, 1217, 1234, 1272, 1296, 1314, 1319, 1340, 1361, 1395, 1439, 1457, 1459, 1479, 1484, 1530, 1621, 1645, 1694, 1769, 3023, 3049, 3057, 3073, 3099, 3121, 3140, 3158, 3179, 3183, 3212, 3213, 3234
Zero-point energy: 5.943 eV
Entropy at 298.15 K (vibrations below 60 cm^-1 counted as 60): 497.9 J/(mol K)
Rotational constants (GHz): 0.934, 0.331, 0.282

CC(=O)[C@@H](N[C@@H]1c2[nH]cnc2CC[C@H]1C(F)F)C1CCCCCC1, C18H27F2N3O:

51
C18H27F2N3O
C 1.7075 1.0543 -2.4421
C 1.6717 0.8999 -0.9448
O 2.3821 1.5844 -0.2288
C 0.6385 -0.0415 -0.3376
N -0.7136 0.4111 -0.6416
C -1.0310 1.8173 -0.3273
C -0.8287 2.1401 1.1151
N 0.3681 2.2049 1.7956
C 0.0753 2.5918 3.0628
N -1.2124 2.7903 3.2428
C -1.7802 2.5138 2.0224
C -3.2087 2.7141 1.6562
C -3.2488 3.0757 0.1728
C -2.5227 2.0304 -0.6807
C -2.6951 2.3886 -2.1371
F -2.0924 3.5740 -2.4220
F -2.1034 1.4595 -2.9536
C 0.8277 -1.4983 -0.7806
C 2.3118 -1.8710 -0.6885
C 2.6199 -3.3701 -0.7214
C 2.6146 -4.0161 0.6634
C 1.2482 -4.1443 1.3271
C 0.4250 -2.8590 1.3903
C -0.1034 -2.4154 0.0235
H 1.5404 0.1097 -2.9563
H 0.9083 1.7369 -2.7398
H 2.6590 1.4866 -2.7364
H 0.7804 -0.0017 0.7437
H -0.9111 0.2487 -1.6222
H -0.4265 2.5138 -0.9282
H 1.2837 2.0377 1.3989
H 0.8373 2.7155 3.8128
H -3.6358 3.5139 2.2595
H -3.7998 1.8136 1.8429
H -4.2810 3.1573 -0.1755
H -2.7782 4.0499 0.0299
H -3.0161 1.0651 -0.5352
H -3.7395 2.4648 -2.4367
H 0.5232 -1.5663 -1.8319
H 2.7312 -1.4523 0.2318
H 2.8436 -1.3765 -1.5052
H 3.6120 -3.5090 -1.1536
H 1.9216 -3.8868 -1.3861
H 3.0603 -5.0107 0.5957
H 3.2730 -3.4281 1.3102
H 1.3930 -4.5304 2.3383
H 0.6587 -4.8955 0.7924
H -0.4263 -3.0323 2.0499
H 1.0078 -2.0598 1.8587
H -0.3191 -3.3095 -0.5658
H -1.0500 -1.8892 0.1419

Vibrational wavenumbers, cm⁻¹: 25, 34, 47, 56, 73, 81, 86, 101, 113, 139, 140, 162, 182, 184, 217, 229, 238, 253, 270, 296, 310, 316, 339, 362, 393, 427, 456, 476, 486, 494, 508, 516, 548, 565, 584, 631, 638, 664, 686, 728, 751, 758, 764, 799, 825, 836, 844, 861, 869, 880, 891, 918, 948, 959, 967, 974, 987, 1008, 1014, 1016, 1035, 1046, 1051, 1071, 1089, 1095, 1106, 1130, 1135, 1139, 1158, 1165, 1165, 1188, 1201, 1219, 1229, 1238, 1240, 1252, 1254, 1270, 1275, 1284, 1314, 1316, 1318, 1322, 1326, 1341, 1358, 1368, 1377, 1380, 1382, 1386, 1396, 1397, 1398, 1400, 1403, 1409, 1412, 1421, 1423, 1472, 1484, 1487, 1488, 1491, 1492, 1493, 1494, 1499, 1508, 1510, 1513, 1535, 1644, 1740, 2952, 2995, 3013, 3015, 3016, 3022, 3024, 3030, 3035, 3038, 3040, 3043, 3057, 3063, 3069, 3071, 3073, 3075, 3087, 3094, 3100, 3102, 3116, 3162, 3259, 3520, 3530
Zero-point energy: 12.042 eV
Entropy at 298.15 K (vibrations below 60 cm^-1 counted as 60): 656.3 J/(mol K)
Rotational constants (GHz): 0.342, 0.158, 0.137

CC(=O)[C@@H](N[C@H]1c2[nH]cnc2CC[C@H]1C(F)F)C1CCCCCC1, C18H27F2N3O:

51
C18H27F2N3O
C -1.3364 3.2391 -0.7960
C -0.9385 1.8235 -1.1262
O -0.8469 1.4590 -2.2823
C -0.6272 0.8903 0.0427
N -0.4545 -0.4966 -0.3359
C -1.6453 -1.1481 -0.9182
C -1.3169 -1.8184 -2.2029
N -1.0230 -1.2054 -3.3978
C -0.7628 -2.1960 -4.2884
N -0.8709 -3.3928 -3.7537
C -1.2121 -3.1597 -2.4406
C -1.4240 -4.1913 -1.3882
C -1.3619 -3.5129 -0.0180
C -2.2186 -2.2437 0.0082
C -2.3701 -1.7353 1.4167
F -3.1349 -0.5981 1.4313
F -3.0308 -2.6469 2.1806
C 0.6142 1.4177 0.7950
C 1.8856 1.3033 -0.0584
C 2.8732 2.4419 0.1986
C 3.5921 2.4065 1.5431
C 2.6999 2.2742 2.7768
C 2.0431 0.8968 2.8934
C 0.7114 0.7306 2.1590
H -1.8033 3.3130 0.1839
H -0.4405 3.8618 -0.7922
H -2.0056 3.6128 -1.5658
H -1.4795 0.9586 0.7258
H 0.3107 -0.5734 -0.9924
H -2.4250 -0.3976 -1.0767
H -0.9474 -0.2087 -3.5224
H -0.4990 -1.9924 -5.3118
H -0.6665 -4.9708 -1.4678
H -2.3946 -4.6768 -1.5198
H -1.6982 -4.1988 0.7582
H -0.3287 -3.2357 0.2076
H -3.2271 -2.4848 -0.3430
H -1.4256 -1.5039 1.9046
H 0.4429 2.4840 0.9703
H 1.6160 1.3323 -1.1182
H 2.3663 0.3355 0.1092
H 3.6260 2.4451 -0.5924
H 2.3296 3.3879 0.1065
H 4.2941 1.5672 1.5469
H 4.1967 3.3118 1.6296
H 3.3215 2.4415 3.6577
H 1.9409 3.0625 2.7864
H 1.8729 0.6586 3.9443
H 2.7553 0.1512 2.5312
H -0.0987 1.1163 2.7844
H 0.5224 -0.3346 2.0170

Vibrational wavenumbers, cm⁻¹: 26, 40, 43, 60, 69, 76, 84, 98, 119, 132, 135, 166, 168, 173, 196, 216, 250, 256, 281, 297, 309, 323, 346, 364, 372, 404, 432, 435, 482, 486, 498, 529, 547, 570, 614, 615, 649, 676, 684, 709, 717, 740, 746, 796, 828, 837, 844, 860, 864, 876, 900, 915, 927, 965, 967, 981, 991, 997, 1017, 1026, 1029, 1051, 1062, 1068, 1088, 1094, 1105, 1117, 1134, 1146, 1150, 1159, 1176, 1179, 1193, 1197, 1222, 1225, 1233, 1241, 1248, 1262, 1278, 1291, 1298, 1301, 1307, 1317, 1330, 1335, 1355, 1367, 1373, 1378, 1387, 1392, 1394, 1395, 1398, 1400, 1401, 1404, 1410, 1419, 1442, 1474, 1481, 1486, 1488, 1491, 1492, 1497, 1500, 1501, 1503, 1509, 1516, 1530, 1647, 1756, 3009, 3015, 3016, 3020, 3021, 3024, 3028, 3029, 3030, 3035, 3042, 3043, 3047, 3060, 3063, 3066, 3072, 3075, 3085, 3091, 3105, 3121, 3122, 3157, 3260, 3540, 3621
Zero-point energy: 12.035 eV
Entropy at 298.15 K (vibrations below 60 cm^-1 counted as 60): 661.0 J/(mol K)
Rotational constants (GHz): 0.314, 0.163, 0.138